## Electron affinities of radicals, computed (isolated molecules, 298.15 K, machine-learned potential, ±3 kJ/mol)

radical: anion | electron affinity (kJ/mol)
O=S(=O)(CS(=O)(=O)c1ccnnn1)[N]c1ccccc1: O=S(=O)(CS(=O)(=O)c1ccnnn1)[N-]c1ccccc1 | 360.4
O=S(=O)([CH]S(=O)(=O)c1ccnnn1)Nc1ccccc1: O=S(=O)([CH-]S(=O)(=O)c1ccnnn1)Nc1ccccc1 | 395.4